Calculated enthalpies of isomers (isolated molecules, 298.15 K, machine-learned potential, ±0.2 kcal/mol)

C9H7F3:

isomer: ΔH relative to the lowest isomer listed (kcal/mol)
- FC(F)(F)[C@@H]1C=CC2=CC=C[C@H]21: 0.0
- FC(F)(F)[C@@H]1C=CC2=CC=C[C@@H]21: 0.8

C13H12O:

- C#CC/C=C/C=C\Oc1ccccc1: 0.0
- C#CC/C=C/C=C/Oc1ccccc1: 0.1
- C#CC/C=C\C=C/Oc1ccccc1: 1.7
- C#CC/C=C\C=C\Oc1ccccc1: 1.9